## Geometry, calculated (gas phase, Å, at the energy minimum)

17
C6H9NO
H 1.2116 -1.2158 -0.2807
H -0.5762 0.1076 -3.4639
C 1.2169 -0.1479 -0.0357
C 0.0391 0.0187 -2.5742
C -1.2610 -1.0839 2.6788
H 0.3357 -1.0270 -2.4632
H -1.3887 -1.8753 3.3750
H -1.9133 1.2616 0.5571
H -0.4205 1.7189 1.3970
C -1.1479 -0.1737 1.8957
H 1.9181 0.3288 -0.7203
C -0.1698 0.4137 -0.2822
N -0.7214 0.4911 -1.4246
O 1.7148 0.0834 1.2631
H 1.1714 -0.4082 1.8856
H 0.9449 0.6109 -2.7242
C -0.9539 0.8973 0.9166

Structure: C#CC/C(CO)=N/C

24
C8H14NP
H 2.9072 0.6631 -2.2083
N -0.8752 -0.8110 1.3384
H 1.1066 1.2411 2.0475
P 1.4715 1.2736 -0.3471
H -3.2165 -2.4205 -2.9244
H 0.6141 -0.6716 -1.4908
H 1.2868 -1.1358 0.0917
H 2.5691 2.1440 1.6321
C 1.9901 1.2482 1.4110
H -2.4904 0.2272 2.2046
C 3.0683 0.8516 -1.1476
H -2.9740 -1.1487 1.1975
H 3.7519 1.6948 -1.0561
C -0.6974 -0.3684 0.1596
C -1.7800 0.2289 -0.7301
H 3.5273 -0.0280 -0.6935
H 2.5887 0.3652 1.6390
H -2.2392 -1.4152 2.7831
C 0.6775 -0.4002 -0.4337
C -2.2199 -0.7857 1.8984
C -2.3577 -0.7935 -1.6003
H -1.3340 1.0166 -1.3390
C -2.8104 -1.6617 -2.3030
H -2.5643 0.6861 -0.1292

Structure: C#CC/C(CP(C)C)=N\C

18
C6H8N2O2
H 2.1259 1.1386 -0.5918
C 0.8396 0.7596 -2.2194
C 0.6563 -1.5041 1.8764
O -2.4321 0.0964 1.8066
C 1.0623 1.0899 -0.8124
H -1.3785 0.2098 -1.0314
N 1.1895 -0.5406 0.9337
C -1.0545 -0.1486 -0.0587
H -1.3633 -1.1749 0.0929
H 0.6160 2.0635 -0.5966
C 0.6261 0.4551 -3.3657
H 0.4591 0.1990 -4.3825
O -1.6625 1.8898 0.8562
H 0.8747 -1.1428 2.8801
C 0.4429 0.0603 0.1047
N -1.7839 0.6783 0.9531
H 1.1984 -2.4389 1.7468
H -0.4160 -1.6904 1.8080

Structure: C#CC/C(C[N+](=O)[O-])=N/C

30
C13H15NO
H -1.4565 -1.2026 -3.0735
H 3.1704 0.5003 0.8074
C -1.8625 0.0767 -1.4322
H -4.5272 -0.8465 -0.0780
H -1.5769 -0.6654 1.5201
N -3.0434 -0.3934 -1.4389
O 2.6571 -1.2940 2.7973
C 0.4318 -0.9869 2.1614
H 1.4319 1.5165 -0.5892
H 4.2321 0.0574 2.7818
C -0.2489 0.5107 -3.2726
H -4.8084 0.6050 -1.0182
C -0.1968 0.5154 0.3672
C -0.8991 -0.5078 -2.4494
C -1.2655 1.1189 -0.5107
C 1.1449 0.8185 0.1868
C 4.0276 -1.0011 2.6114
H 0.1724 -1.6937 2.9364
H -0.8205 1.8955 -1.1342
H 4.5631 -1.5953 3.3440
C -4.0441 0.0402 -0.4849
H -2.0336 1.5913 0.0961
C -0.5374 -0.4028 1.3671
C 2.1381 0.2376 0.9779
C 1.7786 -0.6680 1.9694
H 4.3569 -1.2763 1.6080
H -3.6766 0.6461 0.3449
C 0.2791 1.3658 -3.9387
H 0.7417 2.1083 -4.5398
H -0.1281 -1.0704 -1.9167

Structure: C#CC/C(Cc1ccc(OC)cc1)=N/C

23
C9H13N
C 2.2382 -0.0558 -0.8838
H -1.1117 3.0728 -0.5283
H -0.9492 -2.9348 0.3474
H -0.1139 1.4352 -2.0263
H 3.2266 -0.0429 -0.4441
N -0.9312 -1.3006 -0.9345
H 2.1661 0.0801 -1.9546
H 0.2506 2.2971 0.2519
H -1.7515 0.9035 -1.6084
C -2.3314 1.4184 1.9265
H 0.6566 -2.6285 -0.3562
C -0.7646 2.1272 -0.1117
C 1.1528 -0.2519 -0.1321
C -1.6228 1.7553 1.0115
C -0.4188 -2.6028 -0.5457
H -0.6520 -3.3100 -1.3390
H 0.6208 0.3258 1.8645
C 1.2147 -0.4352 1.3565
C -0.2094 -0.2659 -0.7614
C -0.7490 1.0642 -1.2177
H 0.7969 -1.3999 1.6457
H 2.2427 -0.3784 1.7095
H -2.9603 1.1272 2.7303

Structure: C#CCC/C(=N/C)C(=C)C

21
C8H11NO
C 2.2455 0.7376 -1.3800
C 1.4176 1.3055 1.9173
C 0.4146 -0.0297 0.2580
H -0.8144 -0.4100 -1.4394
H 3.2060 0.4363 -1.7870
H -4.8756 -2.1783 -1.4362
C -2.0761 -0.4464 0.3123
H 1.4578 0.9751 2.9535
H 2.3773 1.0725 1.4487
C -4.0790 -1.6842 -0.9387
H -0.5426 -1.7917 -0.4087
H -2.2592 0.6266 0.3487
H 1.2739 2.3848 1.9270
C -0.7517 -0.7195 -0.3922
O 2.3453 -1.3301 -0.1825
H -2.0129 -0.7774 1.3477
C 1.7510 -0.3000 -0.4108
H 1.5195 0.8546 -2.1858
N 0.2592 0.6898 1.2924
H 2.3276 1.7040 -0.8826
C -3.1837 -1.1194 -0.3618

Structure: C#CCC/C(=N/C)C(C)=O